Enthalpies of isomers, computed (isolated molecules, 298.15 K)

C11H11BrN2O2S2 (±0.8 kcal/mol):

{"isomer": "CN(c1ccccc1)c1nc(Br)c(S(C)(=O)=O)s1", "delta_h_relative_to_the_lowest_isomer_listed_kcal_per_mol": 12.7}
{"isomer": "CSc1cc(Br)ccc1S[C@@H](C#N)C(=O)NCO", "delta_h_relative_to_the_lowest_isomer_listed_kcal_per_mol": 0.0}

C9H10BClO2 (±0.2 kcal/mol):

{"isomer": "OB(O)c1cccc(/C=C\\CCl)c1", "delta_h_relative_to_the_lowest_isomer_listed_kcal_per_mol": 0.4}
{"isomer": "OB(O)c1cccc(/C=C/CCl)c1", "delta_h_relative_to_the_lowest_isomer_listed_kcal_per_mol": 0.0}

C5H9BF3NO4 (±0.2 kcal/mol):

{"isomer": "CO/C(CB(O)O)=N/COC(F)(F)F", "delta_h_relative_to_the_lowest_isomer_listed_kcal_per_mol": 0.2}
{"isomer": "CO/C(CB(O)O)=N\\COC(F)(F)F", "delta_h_relative_to_the_lowest_isomer_listed_kcal_per_mol": 0.0}

C10H11NO2 (±0.6 kcal/mol):

{"isomer": "CCOC(=O)/C=C/c1ccncc1", "delta_h_relative_to_the_lowest_isomer_listed_kcal_per_mol": 6.2}
{"isomer": "C=CC(=O)OCc1ccc(N)cc1", "delta_h_relative_to_the_lowest_isomer_listed_kcal_per_mol": 4.7}
{"isomer": "NCOC(=O)/C=C/c1ccccc1", "delta_h_relative_to_the_lowest_isomer_listed_kcal_per_mol": 1.3}
{"isomer": "COC(=O)/C=C/c1ccc(N)cc1", "delta_h_relative_to_the_lowest_isomer_listed_kcal_per_mol": 0.0}